## Computed electron affinities of radicals (gas phase, 298.15 K, ±2 kJ/mol)

radical	anion	electron affinity (kJ/mol)
CS(=O)(=O)N1CCC([NH])CC1	CS(=O)(=O)N1CCC([NH-])CC1	138
[CH2]S(=O)c1ccc(-c2ccc(C)cc2)o1	[CH2-]S(=O)c1ccc(-c2ccc(C)cc2)o1	203
[CH2]S(=O)(=O)N1CCC(N)CC1	[CH2-]S(=O)(=O)N1CCC(N)CC1	218
CCc1cc(C([NH])=O)n[nH]1	CCc1cc(C([NH-])=O)n[nH]1	266
CCC1=CC(C(N)=O)=N[N]1	CCc1cc(C(N)=O)n[n-]1	323